Geometry, computed (gas phase, Å, at the energy minimum):

**O=C(NCCc1ccccc1)NCC(F)(F)F, C11H13F3N2O**

Rotational constants (GHz): 0.712, 0.293, 0.231

30
C11H13F3N2O
H -0.947 0.248 -3.110
C 2.055 0.678 1.541
C 0.313 1.373 -1.763
H 4.750 0.667 -0.507
H 0.214 -1.368 -0.950
C 3.383 0.565 1.145
C -2.638 -0.774 2.397
N -0.531 -0.957 -1.489
H -0.562 1.817 -1.290
H 2.998 1.171 -2.169
N -1.913 -1.636 0.233
H -3.763 -0.837 0.600
H 0.711 -0.351 -3.013
H -3.487 -2.413 1.372
C 3.719 0.744 -0.194
H -1.169 -2.246 0.518
C -1.721 -0.780 -0.830
C -3.032 -1.460 1.108
F -2.143 0.448 2.190
C 1.069 0.966 0.602
H 0.037 1.062 0.917
O -2.565 0.027 -1.177
H 4.151 0.346 1.873
F -3.687 -0.659 3.214
C 1.393 1.143 -0.744
H 0.659 2.061 -2.537
H 1.785 0.547 2.580
C -0.115 0.063 -2.436
C 2.730 1.029 -1.129
F -1.694 -1.473 3.049

**O=C(NCF)NCS, C3H7FN2OS**

Rotational constants (GHz): 2.953, 0.921, 0.794

15
C3H7FN2OS
N 0.817 1.072 0.934
H -0.897 -2.695 0.944
H 1.175 1.137 1.869
H 0.301 -0.197 -1.152
C -0.206 0.158 0.777
H -2.360 -0.940 -0.138
N -0.492 -0.164 -0.530
F 2.348 0.841 -0.803
S -0.967 -2.881 -0.379
H -1.778 -1.175 -1.793
C 1.488 1.712 -0.120
O -0.818 -0.286 1.728
H 2.098 2.520 0.271
C -1.494 -1.179 -0.744
H 0.784 2.077 -0.864

**O=C(NCO)NCC1CC1, C6H12N2O2**

Rotational constants (GHz): 4.201, 0.544, 0.529

22
C6H12N2O2
H 0.963 2.997 1.722
H 2.517 3.456 0.990
C -1.058 -1.586 0.191
H -1.339 -0.995 1.052
N 1.596 1.806 0.175
H 1.368 -0.457 -0.740
N 0.497 0.037 -0.838
O 0.900 4.081 -0.028
H -0.022 3.811 -0.106
C -0.327 -2.872 0.455
C 1.507 3.112 0.787
H -0.112 -3.139 1.477
O -0.679 1.669 0.239
C -1.763 -2.896 0.004
C -0.689 -0.783 -1.025
H -2.517 -3.176 0.723
H 0.422 -3.178 -0.262
H -1.962 -3.213 -1.009
H 2.311 1.700 -0.525
C 0.390 1.195 -0.117
H -1.502 -0.115 -1.302
H -0.501 -1.453 -1.865

**O=C(NCS)NCBr, C3H7BrN2OS**

Rotational constants (GHz): 1.822, 0.565, 0.470

15
C3H7BrN2OS
H 0.163 0.610 -2.397
Br 1.879 2.382 -0.078
C -0.386 -0.302 -0.692
H -2.867 0.184 0.811
N 0.552 0.276 -1.532
H 0.610 0.283 0.973
S -2.273 0.193 2.011
O -1.459 -0.681 -1.116
C -0.959 -0.972 1.537
H -1.410 -1.855 1.100
H 2.437 0.919 -2.021
N 0.019 -0.453 0.611
H 2.319 -0.030 -0.511
C 1.832 0.691 -1.155
H -0.456 -1.245 2.460

**O=C(NCS)NCS, C3H8N2OS2**

Rotational constants (GHz): 4.432, 0.546, 0.541

16
C3H8N2OS2
S -1.447 1.330 2.706
C 0.018 0.012 0.000
H 1.228 1.083 1.223
H -2.219 0.955 1.680
N 0.622 0.279 1.210
S 0.635 -1.761 -2.764
H 0.490 0.100 3.264
O -1.057 -0.553 -0.092
N 0.735 0.440 -1.097
H -0.779 0.156 -2.462
H 0.796 0.561 -3.160
C 0.289 -0.013 -2.390
C -0.165 0.075 2.398
H 1.733 0.477 -0.972
H -0.635 -0.899 2.333
H -0.244 -2.243 -1.878

**O=C(NC[N+](=O)[O-])NCC(F)(F)F, C4H6F3N3O3**

Rotational constants (GHz): 2.466, 0.303, 0.302

19
C4H6F3N3O3
H 0.742 2.731 -0.179
F 0.934 -3.790 -1.728
H -0.040 -2.967 0.488
C 0.307 -2.166 -0.162
F 0.696 -1.774 -2.459
C -0.190 2.584 0.352
H -1.459 -1.022 -0.146
N -0.471 -0.975 0.028
N 0.166 2.754 1.827
H 1.344 -1.935 0.067
O 1.343 0.403 -0.004
O -0.222 1.907 2.612
C 0.232 -2.665 -1.587
C 0.142 0.248 0.029
N -0.746 1.320 0.065
H -1.643 1.136 0.483
O 0.793 3.760 2.101
H -0.889 3.387 0.146
F -1.038 -2.934 -1.932